**Computed acidities (gas phase, 298.15 K, machine-learned potential, ±0.5 kcal/mol)**

**CCC1COC(C#N)C1**

ion formed: atom, deprotonation enthalpy (kcal/mol)
CCC1CO[C-](C#N)C1: C, 375.3

**CCC1COC(C(=O)OC)C1**

CCC1CO[C-](C(=O)OC)C1: C, 375.6

**CCC1COC(C(C)=O)C1**

[CH2-]C(=O)C1CC(CC)CO1: C, 363.8
CCC1CO[C-](C(C)=O)C1: C, 369.1